Computed deprotonation enthalpies (gas phase, 298.15 K, from a machine-learned potential, ±0.5 kcal/mol)

**C#CCC1CCC(C2CCC2)C1=O**

ion formed: atom | deprotonation enthalpy (kcal/mol)
C#CCC1CC[C-](C2CCC2)C1=O: C | 357.0
C#CC[C-]1CCC(C2CCC2)C1=O: C | 357.9
[C-]#CCC1CCC(C2CCC2)C1=O: C | 372.4

**C1NCC23CCC2CCC3O1**

C1[N-]CC23CCC2CCC3O1: N | 378.4